**Electron affinities of radicals, computed (isolated molecules, 298.15 K, machine-learned potential, ±2 kJ/mol)**

radical	anion	electron affinity (kJ/mol)
[NH]Nc1ccc2c(n1)CCCC2	[NH-]Nc1ccc2c(n1)CCCC2	63
N[N]c1ccc2c(n1)CCCC2	N[N-]c1ccc2c(n1)CCCC2	121
CN(C)C1CCC[C](C=O)C1	CN(C)C1CCC[C-](C=O)C1	163
[CH2]C(=O)C1CC(Cl)C1	[CH2-]C(=O)C1CC(Cl)C1	215
CC(=O)[C]1CC(Cl)C1	CC(=O)[C-]1CC(Cl)C1	184